Geometry, computed (gas phase, Å, at the energy minimum):

COC(=O)COC(=O)[C@H]1Cc2oc(C(=O)CNO)cc2N1, C12H14N2O7:

35
COC(=O)COC(=O)[C@H]1Cc2oc(C(=O)CNO)cc2N1 C12H14N2O7
C 1.731 1.632 0.143
O 1.898 0.273 0.586
C 2.934 0.076 1.396
O 3.721 0.918 1.739
C 3.066 -1.366 1.845
O 1.980 -2.187 1.427
C 0.833 -1.977 2.100
O 0.758 -1.292 3.084
C -0.346 -2.730 1.480
C -1.596 -1.813 1.589
C -1.424 -1.118 0.286
O -1.935 -0.013 -0.283
C -1.401 0.007 -1.553
C -1.681 1.161 -2.392
O -1.221 1.244 -3.516
C -2.558 2.281 -1.841
N -2.093 3.584 -2.273
O -0.781 3.744 -1.684
C -0.594 -1.085 -1.776
C -0.619 -1.803 -0.560
N -0.155 -2.994 0.034
H 2.616 1.956 -0.396
H 1.571 2.279 1.000
H 0.863 1.627 -0.506
H 3.168 -1.372 2.927
H 3.956 -1.788 1.387
H -0.470 -3.664 2.028
H -1.537 -1.188 2.475
H -2.513 -2.404 1.617
H -2.610 2.260 -0.756
H -3.566 2.141 -2.237
H -1.879 3.500 -3.264
H -0.861 4.589 -1.238
H -0.064 -1.274 -2.693
H 0.810 -3.205 -0.175

Rotational constants (GHz): 0.470, 0.220, 0.174

COC(=O)COC(=O)c1c(C(=O)OC)cnnc1C, C11H12N2O6:

31
COC(=O)COC(=O)c1c(C(=O)OC)cnnc1C C11H12N2O6
C 0.623 5.139 -1.113
O -0.261 4.016 -1.242
C -0.034 3.032 -0.370
O 0.823 3.042 0.472
C -1.039 1.920 -0.579
O -0.709 0.784 0.203
C 0.333 0.086 -0.273
O 0.980 0.394 -1.235
C 0.639 -1.090 0.598
C -0.057 -2.279 0.538
C -1.186 -2.452 -0.418
O -1.494 -1.631 -1.245
O -1.805 -3.622 -0.255
C -2.891 -3.850 -1.164
C 0.366 -3.304 1.389
N 1.379 -3.179 2.234
N 2.048 -2.027 2.291
C 1.711 -1.005 1.503
C 2.536 0.237 1.624
H 0.514 5.590 -0.131
H 1.652 4.819 -1.250
H 0.328 5.832 -1.891
H -2.015 2.252 -0.236
H -1.088 1.663 -1.635
H -3.278 -4.830 -0.912
H -2.530 -3.827 -2.189
H -3.653 -3.087 -1.034
H -0.131 -4.262 1.388
H 1.908 1.124 1.701
H 3.156 0.359 0.736
H 3.175 0.155 2.497

Rotational constants (GHz): 0.616, 0.240, 0.181

COC(=O)COC(=O)c1ncn[nH]1, C6H7N3O4:

20
COC(=O)COC(=O)c1ncn[nH]1 C6H7N3O4
C -3.759 1.618 0.172
O -2.716 1.210 1.069
C -1.770 0.453 0.507
O -1.752 0.104 -0.640
C -0.729 0.091 1.546
O 0.307 -0.687 0.969
C 1.129 0.000 0.178
O 1.089 1.192 -0.003
C 2.142 -0.857 -0.464
N 2.369 -2.149 -0.322
C 3.421 -2.349 -1.154
N 3.849 -1.268 -1.793
N 3.015 -0.324 -1.334
H -3.344 2.223 -0.629
H -4.449 2.196 0.775
H -4.251 0.747 -0.252
H -1.180 -0.530 2.313
H -0.337 1.002 1.993
H 3.887 -3.307 -1.296
H 3.077 0.633 -1.636

Rotational constants (GHz): 2.634, 0.361, 0.353

COC(=O)CO[C@H](C[C@H]1CO[C@H](C#N)C1)S(C)(=O)=O, C11H17NO6S:

36
COC(=O)CO[C@H](C[C@H]1CO[C@H](C#N)C1)S(C)(=O)=O C11H17NO6S
C 2.678 1.919 1.230
O 1.332 1.627 0.800
C 0.509 2.679 0.833
O 0.829 3.785 1.178
C -0.912 2.366 0.405
O -1.122 1.077 -0.149
C -1.187 0.010 0.758
C -0.849 -1.285 0.044
C 0.597 -1.367 -0.424
C 0.966 -2.783 -0.867
O 1.979 -2.659 -1.876
C 2.204 -1.288 -2.142
C 3.390 -0.809 -1.393
N 4.287 -0.421 -0.775
C 0.950 -0.560 -1.672
S -2.837 -0.091 1.510
C -3.929 -0.286 0.135
O -2.871 -1.282 2.310
O -3.120 1.183 2.109
H 3.106 2.692 0.598
H 2.667 2.261 2.261
H 3.228 0.993 1.121
H -1.171 3.079 -0.374
H -1.564 2.548 1.259
H -0.532 0.161 1.623
H -1.059 -2.103 0.735
H -1.511 -1.402 -0.818
H 1.259 -1.060 0.389
H 1.352 -3.392 -0.051
H 0.106 -3.291 -1.312
H 2.403 -1.172 -3.206
H 0.173 -0.673 -2.429
H 1.110 0.494 -1.475
H -3.805 -1.275 -0.295
H -3.726 0.499 -0.588
H -4.929 -0.174 0.548

Rotational constants (GHz): 0.451, 0.255, 0.182